**Isomers, calculated (gas phase, 298.15 K)**

C10H10O2S (±0.2 kcal/mol)

isomer: relative enthalpy (kcal/mol)
CC(=O)CC(=O)/C=C\c1cccs1: 5.0
CC(=O)CC(=O)/C=C/c1cccs1: 0.0

C8H13NO2 (±0.2 kcal/mol)

NC(=O)[C@]12CCC[C@@H]1CCO2: 14.6
NC(=O)[C@]12CCC[C@H]1CCO2: 0.0

C8H11NOS (±0.5 kcal/mol)

NC[C@H](CC=O)c1cccs1: 10.1
C[S@](=O)Cc1ccc(N)cc1: 9.1
NCSCOc1ccccc1: 10.9
CCN(C=O)Cc1cccs1: 0.0
CC[C@H](Cc1cccs1)N=O: 51.5
COCSCc1ccncc1: 15.5
CCC(=N)OCc1cccs1: 8.0
OC[C@H](CS)c1ccncc1: 5.2

C9H12 (±0.4 kcal/mol)

C=CC[C@H]1C=C1C1CC1: 6.0
C=C(C)C1=C[C@H]1C1CC1: 0.7
C=C(C)[C@H]1C=C1C1CC1: 0.0

C13H22N4OS (±0.3 kcal/mol)

OCCc1nnnn1CCC[C@H]1CSC[C@@H]2CC[C@@H]12: 4.6
OCCc1nnnn1CCC[C@H]1CSC[C@@H]2CC[C@H]12: 0.8
OCCc1nnnn1CCC[C@H]1CSC[C@H]2CC[C@H]12: 3.1
OCCc1nnnn1CCC[C@H]1CSC[C@H]2CC[C@@H]12: 0.0

C12H15F4N5O2 (±0.3 kcal/mol)

O=C(n1ncnn1)[C@]12CCCC[C@H]1N[C@](F)(OC(F)(F)F)CC2: 2.7
O=C(n1ncnn1)[C@]12CCCC[C@@H]1N[C@@](F)(OC(F)(F)F)CC2: 0.2
O=C(n1ncnn1)[C@]12CCCC[C@H]1N[C@@](F)(OC(F)(F)F)CC2: 2.3
O=C(n1ncnn1)[C@]12CCCC[C@@H]1N[C@](F)(OC(F)(F)F)CC2: 0.0